Calculated positions (Å), relaxed molecules. Atoms in the order of the SMILES, hydrogens last

OB(O)[C@H]1N[C@H]1Cl

O1: at (-1.70, -0.82, 0.53)
B2: at (-0.46, -1.11, 0.07)
O3: at (0.03, -2.37, 0.10)
C4: at (0.44, 0.03, -0.54)
N5: at (-0.24, 1.36, -0.60)
C6: at (0.88, 1.18, 0.28)
Cl7: at (0.57, 1.26, 2.00)
H8: at (-1.88, 0.12, 0.41)
H9: at (-0.60, -2.98, 0.49)
H10: at (1.11, -0.22, -1.36)
H11: at (0.02, 1.89, -1.41)
H12: at (1.82, 1.66, 0.04)

C[Si](C)(C)[C@H]1C(=O)NC(=O)[C@@H]1CN

C1: at (1.89, 1.89, 0.13)
Si2: at (1.57, 0.05, -0.04)
C3: at (1.72, -0.47, -1.82)
C4: at (2.74, -0.92, 1.03)
C5: at (-0.21, -0.28, 0.50)
C6: at (-0.51, 0.30, 1.86)
O7: at (0.11, 0.16, 2.88)
N8: at (-1.66, 1.07, 1.75)
C9: at (-2.24, 1.05, 0.50)
O10: at (-3.30, 1.54, 0.21)
C11: at (-1.30, 0.30, -0.43)
C12: at (-2.06, -0.73, -1.25)
N13: at (-2.76, -1.66, -0.36)
H14: at (1.80, 2.20, 1.17)
H15: at (2.89, 2.14, -0.21)
H16: at (1.18, 2.48, -0.46)
H17: at (1.51, -1.54, -1.94)
H18: at (1.03, 0.08, -2.47)
H19: at (2.73, -0.29, -2.19)
H20: at (3.78, -0.72, 0.76)
H21: at (2.56, -1.99, 0.92)
H22: at (2.60, -0.66, 2.08)
H23: at (-0.36, -1.36, 0.60)
H24: at (-2.09, 1.52, 2.55)
H25: at (-0.89, 1.05, -1.11)
H26: at (-2.73, -0.20, -1.94)
H27: at (-1.35, -1.30, -1.85)
H28: at (-3.61, -1.22, -0.02)
H29: at (-3.04, -2.49, -0.86)

Fc1ccc(-c2cc(C3CC3)on2)cc1

F1: at (-3.39, -4.57, 0.75)
C2: at (-2.73, -3.41, 0.62)
C3: at (-3.21, -2.29, 1.27)
C4: at (-2.52, -1.09, 1.13)
C5: at (-1.37, -1.02, 0.34)
C6: at (-0.65, 0.25, 0.18)
C7: at (0.61, 0.48, -0.44)
C8: at (0.79, 1.82, -0.31)
C9: at (1.88, 2.74, -0.67)
C10: at (3.13, 2.19, -1.28)
C11: at (3.16, 2.70, 0.13)
O12: at (-0.26, 2.36, 0.33)
N13: at (-1.18, 1.36, 0.63)
C14: at (-0.91, -2.18, -0.30)
C15: at (-1.59, -3.38, -0.16)
H16: at (-4.10, -2.36, 1.87)
H17: at (-2.87, -0.20, 1.62)
H18: at (1.27, -0.22, -0.90)
H19: at (1.54, 3.71, -1.00)
H20: at (3.60, 2.78, -2.05)
H21: at (3.19, 1.12, -1.43)
H22: at (3.21, 1.97, 0.92)
H23: at (3.65, 3.64, 0.32)
H24: at (-0.02, -2.14, -0.91)
H25: at (-1.25, -4.28, -0.65)

CC[C@H]1CC[C@H](c2ccc(F)cc2)C1

C6 [C@H]: H25, C7, C14 anticlockwise seen from C5

C1: at (2.19, 2.98, -1.38)
C2: at (1.18, 2.18, -2.19)
C3: at (0.18, 1.44, -1.33)
C4: at (-0.89, 0.68, -2.12)
C5: at (-1.46, -0.29, -1.09)
C6: at (-0.20, -0.83, -0.39)
C7: at (-0.45, -1.40, 0.98)
C8: at (-0.93, -0.60, 2.02)
C9: at (-1.16, -1.11, 3.29)
C10: at (-0.90, -2.45, 3.51)
F11: at (-1.12, -2.95, 4.74)
C12: at (-0.43, -3.29, 2.52)
C13: at (-0.21, -2.75, 1.25)
C14: at (0.80, 0.36, -0.42)
H15: at (2.76, 2.34, -0.71)
H16: at (2.89, 3.51, -2.02)
H17: at (1.68, 3.73, -0.77)
H18: at (1.71, 1.45, -2.81)
H19: at (0.65, 2.84, -2.88)
H20: at (-0.34, 2.17, -0.69)
H21: at (-1.64, 1.34, -2.55)
H22: at (-0.42, 0.13, -2.93)
H23: at (-2.07, -1.09, -1.51)
H24: at (-2.08, 0.25, -0.37)
H25: at (0.20, -1.63, -1.01)
H26: at (-1.12, 0.45, 1.83)
H27: at (-1.53, -0.49, 4.09)
H28: at (-0.24, -4.33, 2.74)
H29: at (0.17, -3.39, 0.47)
H30: at (1.76, 0.03, -0.83)
H31: at (1.00, 0.73, 0.58)

NC[C@H](CF)Cc1ccc(F)cc1

C3 [C@H]: H18, C4, C6 anticlockwise seen from C2

N1: at (1.30, 2.08, 2.91)
C2: at (0.32, 1.05, 2.58)
C3: at (0.42, 0.64, 1.12)
C4: at (0.27, 1.83, 0.19)
F5: at (-0.98, 2.43, 0.39)
C6: at (-0.61, -0.45, 0.81)
C7: at (-0.49, -1.00, -0.59)
C8: at (-1.41, -0.65, -1.58)
C9: at (-1.28, -1.12, -2.88)
C10: at (-0.22, -1.95, -3.18)
F11: at (-0.08, -2.41, -4.44)
C12: at (0.71, -2.33, -2.23)
C13: at (0.56, -1.85, -0.93)
H14: at (0.96, 3.00, 2.64)
H15: at (1.44, 2.12, 3.91)
H16: at (-0.71, 1.36, 2.79)
H17: at (0.53, 0.18, 3.19)
H18: at (1.42, 0.25, 0.94)
H19: at (1.03, 2.58, 0.39)
H20: at (0.32, 1.53, -0.86)
H21: at (-0.48, -1.26, 1.53)
H22: at (-1.61, -0.05, 0.96)
H23: at (-2.23, 0.01, -1.33)
H24: at (-1.98, -0.85, -3.66)
H25: at (1.53, -2.98, -2.50)
H26: at (1.28, -2.14, -0.17)

CO/C(C[Si](C)(C)C)=N/CNC(C)=O

C3=N9 E: O2 and C10 on opposite sides

C1: at (1.24, 2.22, 2.37)
O2: at (1.55, 1.24, 1.38)
C3: at (0.50, 0.57, 0.86)
C4: at (0.96, -0.37, -0.21)
Si5: at (1.07, 0.43, -1.91)
C6: at (-0.63, 0.95, -2.48)
C7: at (2.18, 1.93, -1.83)
C8: at (1.77, -0.84, -3.09)
N9: at (-0.67, 0.81, 1.29)
C10: at (-1.79, 0.08, 0.73)
N11: at (-2.29, -0.91, 1.66)
C12: at (-1.93, -2.22, 1.57)
C13: at (-2.36, -3.09, 2.73)
O14: at (-1.30, -2.67, 0.63)
H15: at (2.19, 2.66, 2.65)
H16: at (0.76, 1.75, 3.23)
H17: at (0.56, 2.97, 1.97)
H18: at (0.32, -1.25, -0.25)
H19: at (1.97, -0.70, 0.06)
H20: at (-0.58, 1.45, -3.45)
H21: at (-1.08, 1.66, -1.77)
H22: at (-1.30, 0.10, -2.58)
H23: at (1.78, 2.68, -1.15)
H24: at (2.29, 2.38, -2.82)
H25: at (3.18, 1.66, -1.47)
H26: at (2.77, -1.15, -2.77)
H27: at (1.85, -0.43, -4.10)
H28: at (1.15, -1.73, -3.13)
H29: at (-2.59, 0.79, 0.53)
H30: at (-1.57, -0.45, -0.19)
H31: at (-2.67, -0.58, 2.53)
H32: at (-2.77, -4.01, 2.33)
H33: at (-3.09, -2.61, 3.37)
H34: at (-1.48, -3.34, 3.31)